# Reaction enthalpies from bond strengths, computed (gas phase, 298.15 K, bond dissociation enthalpies in kJ/mol, from a machine-learned potential, ±2 kJ/mol)

COC(CSC)C(=O)NCC(C)=O + methane (C) → CC(=O)CNC(C)=O + COCCSC; broken C-C in COC(CSC)C(=O)NCC(C)=O 347, C-H in methane (C) 438; formed C-C in CC(=O)CNC(C)=O 373, C-H in COCCSC 391; ΔH 785 - 764 = 21 kJ/mol

COCC(C#N)C(=O)NCC(F)(F)F + hydrogen sulfide (S) → COCS + N#CCC(=O)NCC(F)(F)F; broken C-C in COCC(C#N)C(=O)NCC(F)(F)F 326, S-H in hydrogen sulfide (S) 380; formed C-S in COCS 303, C-H in N#CCC(=O)NCC(F)(F)F 384; ΔH 706 - 687 = 19 kJ/mol